Bond lengths and angles (computed, isolated molecules, atoms numbered as in the SMILES, hydrogens last)

N#CCCC(=O)O/N=C\N:

| bond | length (Å) |
| --- | --- |
| N1#C2 | 1.156 |
| C2-C3 | 1.463 |
| C3-C4 | 1.535 |
| C4-C5 | 1.513 |
| C5=O6 | 1.197 |
| C5-O7 | 1.349 |
| O7-N8 | 1.442 |
| N8=C9 | 1.286 |
| C9-N10 | 1.351 |

| angle | value (degrees) |
| --- | --- |
| N1-C2-C3 | 177.8 |
| C2-C3-C4 | 111.9 |
| C3-C4-C5 | 110.7 |
| C4-C5-O6 | 124.6 |
| C4-C5-O7 | 109.0 |
| O6-C5-O7 | 126.3 |
| C5-O7-N8 | 113.0 |
| O7-N8-C9 | 107.1 |
| N8-C9-N10 | 128.8 |

N#CCCC(=O)O/N=C/c1ccc(Cl)cc1:

| bond | length (Å) |
| --- | --- |
| N1#C2 | 1.156 |
| C2-C3 | 1.462 |
| C3-C4 | 1.526 |
| C4-C5 | 1.506 |
| C5=O6 | 1.197 |
| C5-O7 | 1.366 |
| O7-N8 | 1.412 |
| N8=C9 | 1.277 |
| C9-C10 | 1.461 |
| C10:C11 | 1.394 |
| C11:C12 | 1.390 |
| C12:C13 | 1.387 |
| C13-Cl14 | 1.727 |
| C13:C15 | 1.393 |
| C15:C16 | 1.384 |
| C16:C10 | 1.399 |

| angle | value (degrees) |
| --- | --- |
| N1-C2-C3 | 178.3 |
| C2-C3-C4 | 110.5 |
| C3-C4-C5 | 109.7 |
| C4-C5-O6 | 124.6 |
| C4-C5-O7 | 117.8 |
| O6-C5-O7 | 117.6 |
| C5-O7-N8 | 113.5 |
| O7-N8-C9 | 108.9 |
| N8-C9-C10 | 120.6 |
| C9-C10-C11 | 118.7 |
| C9-C10-C16 | 122.0 |
| C11-C10-C16 | 119.3 |
| C10-C11-C12 | 120.8 |
| C11-C12-C13 | 118.9 |

N#CCCC(=O)O/N=C\c1ccc(Cl)cc1:

| bond | length (Å) |
| --- | --- |
| N1#C2 | 1.156 |
| C2-C3 | 1.462 |
| C3-C4 | 1.526 |
| C4-C5 | 1.504 |
| C5=O6 | 1.197 |
| C5-O7 | 1.368 |
| O7-N8 | 1.410 |
| N8=C9 | 1.281 |
| C9-C10 | 1.464 |
| C10:C11 | 1.402 |
| C11:C12 | 1.388 |
| C12:C13 | 1.389 |
| C13-Cl14 | 1.726 |
| C13:C15 | 1.389 |
| C15:C16 | 1.385 |
| C16:C10 | 1.401 |

| angle | value (degrees) |
| --- | --- |
| N1-C2-C3 | 178.6 |
| C2-C3-C4 | 110.6 |
| C3-C4-C5 | 109.7 |
| C4-C5-O6 | 124.8 |
| C4-C5-O7 | 117.9 |
| O6-C5-O7 | 117.3 |
| C5-O7-N8 | 113.2 |
| O7-N8-C9 | 111.9 |
| N8-C9-C10 | 133.9 |
| C9-C10-C11 | 126.2 |
| C9-C10-C16 | 115.2 |
| C11-C10-C16 | 118.6 |
| C10-C11-C12 | 120.2 |
| C11-C12-C13 | 119.9 |

N#CCCC(=O)O/N=C/c1ccc([N+](=O)[O-])cc1:

| bond | length (Å) |
| --- | --- |
| N1#C2 | 1.156 |
| C2-C3 | 1.462 |
| C3-C4 | 1.525 |
| C4-C5 | 1.506 |
| C5=O6 | 1.193 |
| C5-O7 | 1.368 |
| O7-N8 | 1.410 |
| N8=C9 | 1.277 |
| C9-C10 | 1.464 |
| C10:C11 | 1.395 |
| C11:C12 | 1.389 |
| C12:C13 | 1.384 |
| C13-N14 | 1.470 |
| N14=O15 | 1.221 |
| N14-O16 | 1.222 |
| C13:C17 | 1.389 |
| C17:C18 | 1.384 |
| C18:C10 | 1.400 |

| angle | value (degrees) |
| --- | --- |
| N1-C2-C3 | 178.3 |
| C2-C3-C4 | 110.8 |
| C3-C4-C5 | 110.4 |
| C4-C5-O6 | 126.1 |
| C4-C5-O7 | 108.5 |
| O6-C5-O7 | 125.4 |
| C5-O7-N8 | 112.4 |
| O7-N8-C9 | 108.8 |
| N8-C9-C10 | 119.7 |
| C9-C10-C11 | 118.6 |
| C9-C10-C18 | 121.5 |
| C11-C10-C18 | 119.9 |
| C10-C11-C12 | 120.6 |
| C11-C12-C13 | 118.2 |

N#CCCC(=O)O/N=C\c1ccc([N+](=O)[O-])cc1:

| bond | length (Å) |
| --- | --- |
| N1#C2 | 1.156 |
| C2-C3 | 1.462 |
| C3-C4 | 1.526 |
| C4-C5 | 1.504 |
| C5=O6 | 1.196 |
| C5-O7 | 1.371 |
| O7-N8 | 1.406 |
| N8=C9 | 1.281 |
| C9-C10 | 1.468 |
| C10:C11 | 1.402 |
| C11:C12 | 1.388 |
| C12:C13 | 1.385 |
| C13-N14 | 1.471 |
| N14=O15 | 1.221 |
| N14-O16 | 1.222 |
| C13:C17 | 1.385 |
| C17:C18 | 1.385 |
| C18:C10 | 1.402 |

| angle | value (degrees) |
| --- | --- |
| N1-C2-C3 | 178.5 |
| C2-C3-C4 | 110.6 |
| C3-C4-C5 | 109.6 |
| C4-C5-O6 | 125.0 |
| C4-C5-O7 | 117.9 |
| O6-C5-O7 | 117.0 |
| C5-O7-N8 | 113.4 |
| O7-N8-C9 | 112.1 |
| N8-C9-C10 | 133.5 |
| C9-C10-C11 | 125.9 |
| C9-C10-C18 | 115.1 |
| C11-C10-C18 | 119.0 |
| C10-C11-C12 | 120.1 |
| C11-C12-C13 | 119.2 |

N#Cc1ccc(/C=N/OC(=O)CB(O)O)cc1:

| bond | length (Å) |
| --- | --- |
| N1#C2 | 1.158 |
| C2-C3 | 1.434 |
| C3:C4 | 1.394 |
| C4:C5 | 1.388 |
| C5:C6 | 1.394 |
| C6-C7 | 1.463 |
| C7=N8 | 1.277 |
| N8-O9 | 1.410 |
| O9-C10 | 1.366 |
| C10=O11 | 1.201 |
| C10-C12 | 1.496 |
| C12-B13 | 1.588 |
| B13-O14 | 1.352 |
| B13-O15 | 1.360 |
| C6:C16 | 1.399 |
| C16:C17 | 1.383 |
| C17:C3 | 1.400 |

| angle | value (degrees) |
| --- | --- |
| N1-C2-C3 | 179.7 |
| C2-C3-C4 | 119.7 |
| C2-C3-C17 | 119.9 |
| C4-C3-C17 | 120.4 |
| C3-C4-C5 | 119.4 |
| C4-C5-C6 | 120.5 |
| C5-C6-C7 | 118.6 |
| C5-C6-C16 | 119.7 |
| C7-C6-C16 | 121.6 |
| C6-C7-N8 | 119.9 |
| C7-N8-O9 | 108.5 |
| N8-O9-C10 | 112.7 |
| O9-C10-O11 | 123.9 |
| O9-C10-C12 | 110.1 |